Geometry, calculated (gas phase, Å, at the energy minimum)

17
C6H5F3N2S
F 1.809 2.146 -1.003
C 0.772 -0.531 -0.451
C 2.054 1.577 0.176
H 1.299 0.173 1.542
N -2.707 -0.367 0.301
H 0.987 -0.158 -1.454
F 2.191 2.555 1.076
C -1.431 0.053 0.311
H 1.460 -1.348 -0.240
C 0.984 0.594 0.588
C -1.594 -1.894 -0.684
S -0.608 1.478 0.886
H -3.521 0.071 0.689
F 3.234 0.950 0.080
C -0.669 -0.900 -0.313
N -2.830 -1.573 -0.307
H -1.430 -2.825 -1.198

Structure: FC(F)(F)[C@@H]1Cc2cn[nH]c2S1

21
C7H7F3N4
C 1.811 0.076 0.052
N 1.018 2.617 -2.436
H -2.063 1.719 -1.947
H 2.699 -0.266 -0.475
H -0.162 0.116 1.804
H 1.560 -1.591 1.186
C -0.384 0.811 -0.935
C -0.251 -0.671 1.041
N 1.033 -1.074 0.495
N -0.302 2.570 -2.546
C -0.989 1.693 -1.813
F -0.094 -2.304 2.725
F -2.047 -1.483 2.310
F -1.142 -2.869 0.932
C -1.136 -0.182 -0.099
C 0.994 0.924 -0.875
N 1.664 1.816 -1.613
C -0.890 -1.848 1.748
H -2.051 0.266 0.287
H -1.412 -1.036 -0.718
H 2.144 0.716 0.882

Structure: FC(F)(F)[C@@H]1Cc2cnnnc2CN1

37
C12H20F3NS
H 0.227 0.888 1.631
H -1.244 1.364 -0.993
H 1.499 -0.838 0.268
C -0.359 -0.865 -2.278
C 0.604 1.224 -3.363
C 0.117 -2.113 1.276
H 0.972 -2.218 -0.661
H 1.727 0.957 -0.632
C 0.808 -0.261 -3.060
H 0.785 -2.949 1.488
H 0.603 -1.710 3.226
F -0.310 -0.937 5.135
H -0.831 2.236 1.220
H -1.403 -0.965 -0.458
S -2.047 0.268 1.779
H 1.997 2.540 -2.376
C 0.886 1.630 -0.812
C -0.653 1.174 1.057
H -1.889 -1.634 3.129
H -0.878 -2.537 1.100
C -1.174 -0.821 2.944
H 1.755 -0.425 -2.538
C 0.618 -1.425 0.002
F -0.281 1.000 4.196
C 0.973 2.189 -2.229
H 0.888 -0.796 -4.008
H 0.339 3.076 -2.301
C -0.979 -0.129 4.288
F -2.147 0.151 4.860
C -0.424 -0.593 -0.771
C -0.417 0.908 -0.434
H 1.034 2.466 -0.123
H -0.359 -1.950 -2.410
H -0.445 1.362 -3.636
H -1.286 -0.505 -2.736
H 1.180 1.499 -4.248
N 0.112 -1.259 2.469

Structure: FC(F)(F)[C@@H]1NCC[C@@H]2CCCCC[C@@H]2CS1

37
C12H20F3NS
H 0.049 1.167 2.634
H 0.292 -2.115 -1.867
F -0.649 4.584 -1.373
H -1.077 -3.803 -0.966
H -2.102 -0.385 0.595
C 0.157 -2.082 -0.782
C 0.711 2.801 -0.606
H -0.542 -0.070 -0.896
C 0.349 1.052 1.592
C -1.102 -2.863 -0.413
H 1.016 -2.613 -0.356
H -1.999 -2.335 -0.751
H 1.419 1.244 1.558
H 1.718 2.679 -0.205
C 0.573 4.290 -0.919
C -1.497 -0.638 1.468
C -1.817 -2.061 1.924
C 1.479 0.930 -2.017
H -1.502 -2.187 2.963
H 0.613 -1.037 1.718
H -1.824 0.044 2.255
H -0.390 1.794 -1.964
C 0.252 -0.610 -0.367
C 1.604 -0.056 -0.853
H 1.128 0.404 -2.905
H 2.244 -0.876 -1.185
S -0.486 2.417 0.731
N 0.574 2.056 -1.825
H -0.182 -3.386 1.441
H -1.764 -4.088 1.237
H 2.468 1.326 -2.258
F 0.803 5.050 0.154
C -0.022 -0.362 1.129
F 1.452 4.656 -1.853
H 2.151 0.420 -0.039
H -2.903 -2.174 1.921
C -1.192 -3.172 1.081

Structure: FC(F)(F)[C@@H]1NCC[C@H]2CCCCC[C@@H]2CS1